A relaxed molecule: calculated positions (pm); atoms in the order of the SMILES, hydrogens last

atom x y z
O1 -227.6 -47.4 90.3
C2 -194.5 16.2 -7.9
Si3 -37.3 -40.4 -100.0
C4 95.7 -53.8 33.0
N5 136.3 83.3 74.8
O6 52.7 171.9 58.4
O7 246.9 99.6 122.3
H8 -254.0 104.1 -38.7
H9 4.8 50.5 -207.8
H10 -61.3 -176.2 -152.3
H11 186.1 -107.6 6.3
H12 52.1 -100.2 121.6

Bonds of each atom but hydrogen, with their lengths:
O1: C2 121.6
C2: O1 121.6, Si3 190.8, H8 110.5
Si3: C2 190.8, C4 188.6, H9 147.2, H10 147.5
C4: Si3 188.6, N5 149.0, H11 108.5, H12 109.1
N5: C4 149.0, O6 122.9, O7 121.5
O6: N5 122.9
O7: N5 121.5

Double bonds: O1=C2, N5=O6

SMILES: O=C[SiH2]C[N+](=O)[O-]